## Calculated conformers of CC(C)(C)/C=C\[C@@H]1C[C@H]1C(N)=O (isolated molecules, atoms numbered as in the SMILES, hydrogens last, machine-learned potential, ±0.1 kcal/mol)

{"conformer": "1", "shape": "C1-C2-C5-C6 123°; C5-C6-C7-C8 -153°; C8-C9-C10-N11 -151°; C9-C10-N11-H28 -10°", "delta_e_kcal_per_mol": 0.00}
{"conformer": "2", "shape": "C1-C2-C5-C6 2°; C5-C6-C7-C8 -151°; C8-C9-C10-N11 -150°; C9-C10-N11-H28 -180°", "delta_e_kcal_per_mol": 0.01}
{"conformer": "3", "shape": "C1-C2-C5-C6 125°; C5-C6-C7-C8 -158°; C8-C9-C10-N11 -151°; C9-C10-N11-H28 -6°", "delta_e_kcal_per_mol": 0.02}
{"conformer": "4", "shape": "C1-C2-C5-C6 31°; C5-C6-C7-C8 157°; C8-C9-C10-N11 -149°; C9-C10-N11-H28 12°", "delta_e_kcal_per_mol": 0.75}
{"conformer": "5", "shape": "C1-C2-C5-C6 4°; C5-C6-C7-C8 165°; C8-C9-C10-N11 19°; C9-C10-N11-H28 171°", "delta_e_kcal_per_mol": 3.63}